Distorted molecules, calculated positions (Å) and forces (eV/Å, ±0.009). Atoms in the order of the SMILES, hydrogens last

C[S@](=O)c1ccc(Cl)o1

Energy above the relaxed shape: 0.390 eV

atom x y z Fx Fy Fz
C1 2.162 -0.613 -0.875 -1.385 -1.186 0.770
S2 1.424 1.032 -0.665 1.338 0.307 2.961
O3 2.099 1.591 0.615 -1.147 -0.674 -2.347
C4 -0.140 0.475 -0.044 -0.550 0.444 1.011
C5 -0.790 0.720 1.158 0.645 -0.718 -2.092
C6 -2.082 0.143 1.052 1.509 -0.650 -2.482
C7 -2.080 -0.420 -0.218 -1.768 0.239 1.134
Cl8 -3.312 -1.224 -1.096 0.263 0.122 0.291
O9 -0.964 -0.196 -0.887 0.709 -0.114 -0.571
H10 1.503 -1.186 -1.590 0.816 0.541 0.620
H11 3.160 -0.476 -1.257 0.248 0.011 -0.145
H12 2.168 -1.142 0.145 0.024 0.950 -1.498
H13 -0.323 1.202 1.947 0.521 0.830 1.307
H14 -2.846 0.133 1.749 -1.224 -0.102 1.040

CC(=O)CC[C@H](O)C(N)=O

Energy above the relaxed shape: 3.172 eV

atom x y z Fx Fy Fz
C1 -0.469 -1.193 -2.690 -4.275 0.856 2.407
C2 -0.147 -0.231 -1.552 4.536 0.104 -4.657
O3 0.938 0.369 -1.634 -0.578 -0.411 0.225
C4 -1.039 0.031 -0.555 -2.598 -1.165 6.851
C5 -0.745 1.289 0.470 -3.195 -2.274 -7.333
C6 0.326 1.173 1.292 4.969 -0.850 5.949
O7 1.552 1.418 0.747 1.811 0.604 -0.786
C8 0.427 -0.219 2.081 -10.331 3.780 -0.044
N9 1.506 -0.790 2.016 10.150 -5.289 0.457
O10 -0.678 -0.668 2.608 3.598 0.988 -1.127
H11 -0.811 -2.116 -2.172 -0.506 0.467 -0.680
H12 0.332 -1.481 -3.228 2.756 -0.272 -1.883
H13 -1.301 -0.690 -3.326 1.329 -1.227 0.998
H14 -2.044 0.106 -0.896 -0.844 0.278 -0.556
H15 -1.168 -0.973 0.132 0.539 2.104 -1.439
H16 -0.759 2.040 -0.315 0.421 0.992 0.803
H17 -1.600 1.283 0.997 -3.050 0.427 1.860
H18 0.328 1.917 2.103 -0.848 -0.213 0.159
H19 1.425 1.241 -0.177 0.537 -0.268 -1.254
H20 1.642 -1.656 2.606 -0.618 1.359 -1.043
H21 2.494 -0.491 1.579 -3.803 0.011 1.091

O=C(O)[C@H](CBr)[C@H]1CO1

Energy above the relaxed shape: 2.083 eV

atom x y z Fx Fy Fz
O1 1.850 -2.032 -0.362 -2.549 6.347 2.683
C2 1.455 -0.766 0.197 2.740 -13.617 -6.081
O3 2.415 -0.133 0.631 1.495 3.858 1.986
C4 0.064 -0.511 0.173 -2.067 1.887 0.774
C5 -0.807 -1.510 -0.560 0.463 -0.326 -0.150
Br6 -2.691 -1.073 -0.345 0.043 0.091 0.053
C7 -0.085 0.887 -0.370 -0.757 0.474 -0.076
C8 -0.826 1.905 0.364 -0.092 0.067 -0.094
O9 0.612 1.901 0.375 0.183 -0.081 0.079
H10 1.975 0.697 0.874 0.849 1.154 0.614
H11 -0.208 -0.493 1.233 -0.449 0.151 0.109
H12 -0.611 -1.510 -1.628 0.032 0.003 0.072
H13 -0.674 -2.511 -0.172 0.046 0.047 -0.006
H14 0.016 0.990 -1.446 0.023 -0.047 0.012
H15 -1.292 1.634 1.301 0.011 -0.010 -0.009
H16 -1.261 2.737 -0.173 0.028 0.003 0.035